Relaxed molecules, calculated positions (Å). Atoms in the order of the SMILES, hydrogens last

CC(C)C(=O)/C=C/[C@H](O)P(C)C

Bonds of each atom but hydrogen, with their lengths:
C1: C2 1.533, H13 1.090, H14 1.089, H15 1.089
C2: C1 1.533, C3 1.518, C4 1.517, H16 1.094
C3: C2 1.518, H17 1.087, H18 1.088, H19 1.090
C4: C2 1.517, O5 1.215, C6 1.487
O5: C4 1.215
C6: C4 1.487, C7 1.338, H20 1.083
C7: C6 1.338, C8 1.490, H21 1.085
C8: C7 1.490, O9 1.419, P10 1.868, H22 1.098
O9: C8 1.419, H23 0.961
P10: C8 1.868, C11 1.835, C12 1.834
C11: P10 1.835, H24 1.089, H25 1.090, H26 1.089
C12: P10 1.834, H27 1.089, H28 1.090, H29 1.089

Double bonds: C4=O5, C6=C7

Angles: C1–C2–C3 112°, C1–C2–C4 108°, C3–C2–C4 112°, C2–C4–O5 122°, C2–C4–C6 116°, O5–C4–C6 122°, C4–C6–C7 121°, C6–C7–C8 125°, C7–C8–O9 114°, C7–C8–P10 109°, O9–C8–P10 111°, C8–P10–C11 98°, C8–P10–C12 99°, C11–P10–C12 100°

Positions:
C1 -0.115 2.671 1.449
C2 1.017 2.741 0.418
C3 2.100 3.715 0.845
C4 1.567 1.342 0.214
O5 2.655 1.008 0.639
C6 0.674 0.391 -0.499
C7 0.967 -0.913 -0.560
C8 0.116 -1.942 -1.222
O9 -0.881 -1.393 -2.069
P10 -0.660 -3.014 0.097
C11 -1.712 -4.055 -0.987
C12 -1.921 -1.838 0.722
H13 -0.896 1.973 1.149
H14 -0.568 3.653 1.576
H15 0.278 2.350 2.413
H16 0.586 3.057 -0.537
H17 2.898 3.766 0.108
H18 2.542 3.400 1.788
H19 1.679 4.712 0.973
H20 -0.235 0.774 -0.945
H21 1.870 -1.262 -0.071
H22 0.765 -2.624 -1.787
H23 -0.440 -0.844 -2.723
H24 -2.303 -3.453 -1.676
H25 -2.376 -4.648 -0.358
H26 -1.084 -4.743 -1.552
H27 -2.506 -1.404 -0.088
H28 -2.583 -2.376 1.400
H29 -1.433 -1.043 1.284

C=C[C@](O)(C#N)CB(O)O

Bonds of each atom but hydrogen, with their lengths:
C1: C2 1.329, H11 1.079, H12 1.081
C2: C1 1.329, C3 1.513, H13 1.084
C3: C2 1.513, O4 1.410, C5 1.488, C7 1.530
O4: C3 1.410, H14 0.962
C5: C3 1.488, N6 1.157
N6: C5 1.157
C7: C3 1.530, B8 1.586, H15 1.090, H16 1.093
B8: C7 1.586, O9 1.359, O10 1.362
O9: B8 1.359, H17 0.960
O10: B8 1.362, H18 0.960

Double bond: C1=C2
Triple bond: C5#N6

Angles: C1–C2–C3 124°, C2–C3–O4 113°, C2–C3–C5 108°, C2–C3–C7 111°, O4–C3–C5 109°, O4–C3–C7 107°, C5–C3–C7 108°, C3–C5–N6 176°, C3–C7–B8 117°, C7–B8–O9 117°, C7–B8–O10 125°, O9–B8–O10 118°

Positions:
C1 -0.813 -0.359 -2.415
C2 -0.818 -0.009 -1.133
C3 -0.206 -0.849 -0.034
O4 0.131 -2.150 -0.459
C5 -1.188 -0.933 1.081
N6 -1.926 -0.935 1.972
C7 1.076 -0.204 0.496
B8 0.955 1.264 1.085
O9 1.918 2.152 0.724
O10 -0.020 1.694 1.934
H11 -1.239 0.291 -3.164
H12 -0.370 -1.288 -2.745
H13 -1.248 0.934 -0.815
H14 -0.656 -2.565 -0.825
H15 1.788 -0.206 -0.329
H16 1.477 -0.866 1.268
H17 1.799 2.999 1.160
H18 -0.661 1.030 2.200

C=CCC(=O)/N=C\c1ccccc1

Bonds of each atom but hydrogen, with their lengths:
C1: C2 1.330, H14 1.082, H15 1.080
C2: C1 1.330, C3 1.494, H16 1.083
C3: C2 1.494, C4 1.519, H17 1.092, H18 1.093
C4: C3 1.519, O5 1.208, N6 1.395
O5: C4 1.208
N6: C4 1.395, C7 1.272
C7: N6 1.272, C8 1.474, H19 1.088
C8: C7 1.474, C9 1.400, C13 1.398
C9: C8 1.400, C10 1.388, H20 1.081
C10: C9 1.388, C11 1.393, H21 1.081
C11: C10 1.393, C12 1.389, H22 1.081
C12: C11 1.389, C13 1.389, H23 1.080
C13: C8 1.398, C12 1.389, H24 1.083

Double bonds: C1=C2, C4=O5, N6=C7
Aromatic bonds: C8:C9, C8:C13, C9:C10, C10:C11, C11:C12, C12:C13

Angles: C1–C2–C3 123°, C2–C3–C4 112°, C3–C4–O5 124°, C3–C4–N6 113°, O5–C4–N6 122°, C4–N6–C7 125°, N6–C7–C8 130°, C7–C8–C9 124°, C7–C8–C13 117°, C9–C8–C13 119°, C8–C9–C10 120°, C9–C10–C11 120°, C10–C11–C12 120°, C11–C12–C13 120°, C8–C13–C12 121°

Positions:
C1 0.931 2.849 -1.586
C2 0.729 3.002 -0.280
C3 1.127 1.985 0.739
C4 -0.043 1.549 1.604
O5 -1.082 2.160 1.688
N6 0.241 0.445 2.408
C7 0.126 -0.771 2.052
C8 -0.320 -1.340 0.768
C9 -0.961 -0.608 -0.239
C10 -1.309 -1.226 -1.432
C11 -1.029 -2.575 -1.636
C12 -0.405 -3.312 -0.637
C13 -0.059 -2.697 0.559
H14 1.404 1.960 -1.981
H15 0.632 3.609 -2.293
H16 0.238 3.892 0.094
H17 1.565 1.104 0.266
H18 1.882 2.384 1.421
H19 0.425 -1.513 2.790
H20 -1.216 0.432 -0.093
H21 -1.808 -0.654 -2.201
H22 -1.306 -3.049 -2.567
H23 -0.191 -4.360 -0.787
H24 0.426 -3.268 1.341

C/N=C(\N)CF

Bonds of each atom but hydrogen, with their lengths:
C1: N2 1.452, H7 1.095, H8 1.085, H9 1.096
N2: C1 1.452, C3 1.274
C3: N2 1.274, N4 1.375, C5 1.503
N4: C3 1.375, H10 1.005, H11 1.004
C5: C3 1.503, F6 1.392, H12 1.085, H13 1.089
F6: C5 1.392

Double bond: N2=C3

Angles: C1–N2–C3 116°, N2–C3–N4 127°, N2–C3–C5 118°, N4–C3–C5 115°, C3–C5–F6 110°

Positions:
C1 -1.299 -1.222 0.839
N2 -0.877 0.154 0.647
C3 0.159 0.330 -0.073
N4 0.933 -0.635 -0.673
C5 0.690 1.730 -0.199
F6 1.315 1.901 -1.431
H7 -0.501 -1.838 1.267
H8 -2.147 -1.247 1.516
H9 -1.612 -1.682 -0.105
H10 1.519 -0.316 -1.425
H11 0.511 -1.534 -0.820
H12 -0.129 2.436 -0.115
H13 1.437 1.923 0.570